Proton affinities, computed (gas phase, 298.15 K, ±3 kJ/mol):

CC(=O)Nc1cccc(C(=O)NCCN)c1:

ion formed,atom,proton affinity (kJ/mol)
CC(=O)Nc1cccc(C(=O)NCC[NH3+])c1,N,993
CC(=O)Nc1cccc(C(=[OH+])NCCN)c1,O,955
CC(=[OH+])Nc1cccc(C(=O)NCCN)c1,O,911

CC(=O)Nc1cccc(C(=O)NCCO)c1:

ion formed,atom,proton affinity (kJ/mol)
CC(=O)Nc1cccc(C(=[OH+])NCCO)c1,O,955
CC(=[OH+])Nc1cccc(C(=O)NCCO)c1,O,894

CC(=O)Nc1cccc(C(=O)NCF)c1:

ion formed,atom,proton affinity (kJ/mol)
CC(=O)Nc1cccc(C(=[OH+])NCF)c1,O,894
CC(=[OH+])Nc1cccc(C(=O)NCF)c1,O,876

CC(=O)Nc1cccc(C(=O)NCO)c1:

ion formed,atom,proton affinity (kJ/mol)
CC(=O)Nc1cccc(C(=[OH+])NCO)c1,O,902
CC(=[OH+])Nc1cccc(C(=O)NCO)c1,O,877

CC(=O)Nc1cccc(C(=O)NCS)c1:

ion formed,atom,proton affinity (kJ/mol)
CC(=O)Nc1cccc(C(=[OH+])NCS)c1,O,910
CC(=[OH+])Nc1cccc(C(=O)NCS)c1,O,885

CC(=O)Nc1cccc(C(=O)NC[N+](=O)[O-])c1:

ion formed,atom,proton affinity (kJ/mol)
CC(=O)Nc1cccc(C(=[OH+])NC[N+](=O)[O-])c1,O,881
CC(=[OH+])Nc1cccc(C(=O)NC[N+](=O)[O-])c1,O,879

CC(=O)OCNC(=O)c1cccc(Br)c1:

ion formed,atom,proton affinity (kJ/mol)
CC(=O)OCNC(=[OH+])c1cccc(Br)c1,O,887

CC(=O)OCNC(=O)c1cccc(C#N)c1:

ion formed,atom,proton affinity (kJ/mol)
CC(=O)OCNC(=[OH+])c1cccc(C#N)c1,O,894
CC(=O)OCNC(=O)c1cccc(C#[NH+])c1,N,812